Bond strengths, calculated (isolated molecules, 298.15 K, some bonds left out, from a machine-learned potential, ±0.02 eV)

**O=C(O)C(Br)NC1CO1**

bond: radicals formed; bond dissociation enthalpy (eV)
- C-O: O=[C]C(Br)NC1CO1 + hydroxyl radical ([OH]); 4.783
- C-C: O=[C]O + Br[CH]NC1CO1; 3.768
- C-Br: O=C(O)[CH]NC1CO1 + bromine atom ([Br]); 2.251
- C-N: O=C(O)[CH]Br + [NH]C1CO1; 3.434
- C-N: [NH]C(Br)C(=O)O + [CH]1CO1; 4.169
- O-H: [O]C(=O)C(Br)NC1CO1 + hydrogen atom ([H]); 4.879
- C-H: O=C(O)[C](Br)NC1CO1 + hydrogen atom ([H]); 3.728
- N-H: O=C(O)C(Br)[N]C1CO1 + hydrogen atom ([H]); 4.343
- C-H: O=C(O)C(Br)N[C]1CO1 + hydrogen atom ([H]); 4.375
- C-H: O=C(O)C(Br)NC1[CH]O1 + hydrogen atom ([H]); 4.432

**C=CC(OC(C)=N)C(=C)C**

- C-O: C=C[CH]C(=C)C + CC(=N)[O]; 2.451
- C-O: C=CC([O])C(=C)C + C[C]=N; 4.277
- C-C: C=CC(O[C]=N)C(=C)C + methyl radical ([CH3]); 4.112
- C-C: C=C[CH]OC(C)=N + C=[C]C; 3.552
- C-C: C=[C]C(C=C)OC(C)=N + methyl radical ([CH3]); 4.406
- C-H: [CH]=CC(OC(C)=N)C(=C)C + hydrogen atom ([H]); 4.831
- C-H: C=[C]C(OC(C)=N)C(=C)C + hydrogen atom ([H]); 4.760
- C-H: C=C[C](OC(C)=N)C(=C)C + hydrogen atom ([H]); 3.367
- C-H: [CH2]C(=N)OC(C=C)C(=C)C + hydrogen atom ([H]); 4.217
- N-H: C=CC(OC(C)=[N])C(=C)C + hydrogen atom ([H]); 4.254
- C-H: [CH]=C(C)C(C=C)OC(C)=N + hydrogen atom ([H]); 4.867
- C-H: [CH2]C(=C)C(C=C)OC(C)=N + hydrogen atom ([H]); 3.861

**CC(C)(C)C1CCC(=O)C(F)C1**

- C-C: methyl radical ([CH3]) + C[C](C)C1CCC(=O)C(F)C1; 3.715
- C-C: tert-butyl radical (C[C](C)C) + O=C1CC[CH]CC1F; 3.635
- C-F: CC(C)(C)C1C[CH]C(=O)CC1 + fluorine atom ([F]); 4.451
- C-H: [CH2]C(C)(C)C1CCC(=O)C(F)C1 + hydrogen atom ([H]); 4.404
- C-H: CC(C)(C)[C]1CCC(=O)C(F)C1 + hydrogen atom ([H]); 4.244
- C-H: CC(C)(C)C1[CH]CC(=O)C(F)C1 + hydrogen atom ([H]); 4.256
- C-H: CC(C)(C)C1C[CH]C(=O)C(F)C1 + hydrogen atom ([H]); 4.095
- C-H: CC(C)(C)C1CCC(=O)[C](F)C1 + hydrogen atom ([H]); 3.805
- C-H: CC(C)(C)C1[CH]C(F)C(=O)CC1 + hydrogen atom ([H]); 4.276

**CC(=O)Nc1cccc2cnnnc12**

- C-C: methyl radical ([CH3]) + O=[C]Nc1cccc2cnnnc12; 3.888
- C-N: acetyl radical (C[C]=O) + [NH]c1cccc2cnnnc12; 3.699
- C-N: CC([NH])=O + [c]1cccc2cnnnc12; 5.089
- C-H: [CH2]C(=O)Nc1cccc2cnnnc12 + hydrogen atom ([H]); 4.243
- N-H: CC(=O)[N]c1cccc2cnnnc12 + hydrogen atom ([H]); 4.419
- C-H: CC(=O)Nc1[c]ccc2cnnnc12 + hydrogen atom ([H]); 4.936
- C-H: CC(=O)Nc1c[c]cc2cnnnc12 + hydrogen atom ([H]); 4.888
- C-H: CC(=O)Nc1cc[c]c2cnnnc12 + hydrogen atom ([H]); 4.965
- C-H: CC(=O)Nc1cccc2[c]nnnc12 + hydrogen atom ([H]); 4.575

**COC(CBr)OC**

- C-O: methyl radical ([CH3]) + COC([O])CBr; 3.665
- C-O: methoxy radical (C[O]) + CO[CH]CBr; 3.610
- C-C: CO[CH]OC + [CH2]Br; 3.798
- C-Br: [CH2]C(OC)OC + bromine atom ([Br]); 3.066
- C-H: [CH2]OC(CBr)OC + hydrogen atom ([H]); 4.278
- C-H: COC([CH]Br)OC + hydrogen atom ([H]); 4.306

**ClC1=NOCC1**

- C-Cl: chlorine atom ([Cl]) + [C]1=NOCC1; 4.141
- C-H: ClC1=NO[CH]C1 + hydrogen atom ([H]); 4.061
- C-H: ClC1=NOC[CH]1 + hydrogen atom ([H]); 3.640

**N#CC(N)CC1CCC1**

- C-C: [C]#N + N[CH]CC1CCC1; 4.916
- C-N: N#C[CH]CC1CCC1 + amino radical ([NH2]); 3.387
- C-C: N#C[CH]N + [CH2]C1CCC1; 3.208
- C-C: [CH2]C(N)C#N + [CH]1CCC1; 4.015
- C-H: N#C[C](N)CC1CCC1 + hydrogen atom ([H]); 3.606
- N-H: N#CC([NH])CC1CCC1 + hydrogen atom ([H]); 4.457
- C-H: N#CC(N)[CH]C1CCC1 + hydrogen atom ([H]); 4.337
- C-H: N#CC(N)C[C]1CCC1 + hydrogen atom ([H]); 4.281
- C-H: N#CC(N)CC1[CH]CC1 + hydrogen atom ([H]); 4.366
- C-H: N#CC(N)CC1C[CH]C1 + hydrogen atom ([H]); 4.346

**CC(=O)C1CN(P(C)C)c2nc(Br)sc2C1C(=O)O**

- C-C: methyl radical ([CH3]) + CP(C)N1CC([C]=O)C(C(=O)O)c2sc(Br)nc21; 3.765
- C-C: acetyl radical (C[C]=O) + CP(C)N1C[CH]C(C(=O)O)c2sc(Br)nc21; 3.726
- N-P: CC(=O)C1C[N]c2nc(Br)sc2C1C(=O)O + C[P]C; 2.835
- C-P: C[P]N1CC(C(C)=O)C(C(=O)O)c2sc(Br)nc21 + methyl radical ([CH3]); 3.155
- C-Br: CC(=O)C1CN(P(C)C)c2n[c]sc2C1C(=O)O + bromine atom ([Br]); 3.415
- C-C: CC(=O)C1[CH]c2sc(Br)nc2N(P(C)C)C1 + O=[C]O; 3.263
- C-O: CC(=O)C1CN(P(C)C)c2nc(Br)sc2C1[C]=O + hydroxyl radical ([OH]); 4.765
- C-H: [CH2]C(=O)C1CN(P(C)C)c2nc(Br)sc2C1C(=O)O + hydrogen atom ([H]); 4.186
- C-H: CC(=O)[C]1CN(P(C)C)c2nc(Br)sc2C1C(=O)O + hydrogen atom ([H]); 4.019
- C-H: CC(=O)C1[CH]N(P(C)C)c2nc(Br)sc2C1C(=O)O + hydrogen atom ([H]); 4.036
- C-H: [CH2]P(C)N1CC(C(C)=O)C(C(=O)O)c2sc(Br)nc21 + hydrogen atom ([H]); 4.305
- C-H: CC(=O)C1CN(P(C)C)c2nc(Br)sc2[C]1C(=O)O + hydrogen atom ([H]); 3.212